Enthalpies of isomers, calculated (gas phase, 298.15 K)

**C18H26N4 (±0.014 eV)**

isomer: relative enthalpy (eV)
c1ccc(CCC[C@@H]2CCCC[C@@H]2CNc2nnc[nH]2)cc1: 0.065
c1ccc(CCC[C@@H]2CCCC[C@H]2CNc2nnc[nH]2)cc1: 0.000

**C13H17F (±0.01 eV)**

F[C@@H]1CCC[C@H](Cc2ccccc2)C1: 0.000
F[C@@H]1CCC[C@@H](Cc2ccccc2)C1: 0.000

**C10H11N3 (±0.02 eV)**

C#Cc1c(CN)cnnc1CC=C: 3.528
Nc1cc(C#CC2CCC2)ncn1: 2.210
Cc1[nH]cnc1C#CC(C)(C)C#N: 1.773
CC(C)c1cncc2ccnnc12: 1.163
CC(C)c1cnc2nnccc2c1: 1.125
CC(C)c1cccc2ncnnc12: 1.027
C[C@@H](c1ccccc1)c1cn[nH]n1: 0.848
c1ccc(NCc2cc[nH]n2)cc1: 0.760
Cc1cc(NN)cc2cccnc12: 0.703
c1cc(NCc2cc[nH]c2)ccn1: 0.572
CN(C)c1cccc2cncnc12: 0.527
CC(C)c1cc2ncncc2cn1: 0.000

**C15H18O2 (±0.03 eV)**

C=CO[C@@H](/C=C/C1CC1)c1ccc(OC)cc1: 3.243
C=C[C@@H](O/C=C\c1ccc(OC)cc1)C1CC1: 3.209
C=C[C@@H](O/C=C/C(=C)C)c1ccc(OC)cc1: 2.798
COC[C@H]1C=C[C@@H](c2ccc(OC)cc2)C=C1: 2.283
COc1ccc([C@H]2C=C[C@@H](CCO)C=C2)cc1: 1.842
C#CCC[C@@H](C)OC(=O)CCc1ccccc1: 1.576
C=C[C@H](C[C@H](C=C)C(=O)OC)c1ccccc1: 1.434
O=C(CCc1ccccc1)C(=O)CC1CCC1: 1.410
COc1ccc([C@@H]2CCC=C[C@H]2C(C)=O)cc1: 1.140
O=C(/C=C(\O)C1CCC1)CCc1ccccc1: 1.114
CC(=O)[C@@H]1C[C@H](Cc2ccccc2)CCC1=O: 0.162
O=C(O)C[C@@H]1C=CCC[C@H]1Cc1ccccc1: 0.000